Conformers, calculated (isolated molecules, atoms numbered as in the SMILES, hydrogens last, ±0.4 kJ/mol)

C#CCC[C@@H](CC)CC=O

| conformer | shape | ΔE (kJ/mol) |
| --- | --- | --- |
| 1 | C2-C3-C4-C5 -55°; C3-C4-C5-C6 179°; C4-C5-C6-C7 -64°; C4-C5-C8-C9 173°; C5-C8-C9-O10 126° | 0.0 |
| 2 | C2-C3-C4-C5 -55°; C3-C4-C5-C6 175°; C4-C5-C6-C7 68°; C4-C5-C8-C9 180°; C5-C8-C9-O10 121° | 0.5 |
| 3 | C2-C3-C4-C5 -177°; C3-C4-C5-C6 -59°; C4-C5-C6-C7 -58°; C4-C5-C8-C9 158°; C5-C8-C9-O10 -5° | 1.1 |
| 4 | C2-C3-C4-C5 174°; C3-C4-C5-C6 56°; C4-C5-C6-C7 55°; C4-C5-C8-C9 164°; C5-C8-C9-O10 -6° | 1.5 |
| 5 | C2-C3-C4-C5 -68°; C3-C4-C5-C6 -52°; C4-C5-C6-C7 -57°; C4-C5-C8-C9 158°; C5-C8-C9-O10 -5° | 2.4 |

C#CCC[C@@H](CC=O)C(=O)O

| conformer | shape | ΔE (kJ/mol) |
| --- | --- | --- |
| 1 | C2-C3-C4-C5 54°; C3-C4-C5-C6 60°; C4-C5-C6-C7 -177°; C5-C6-C7-O8 3°; C4-C5-C9-O10 -95° | 0.0 |
| 2 | C2-C3-C4-C5 -175°; C3-C4-C5-C6 177°; C4-C5-C6-C7 -177°; C5-C6-C7-O8 -1°; C4-C5-C9-O10 -83° | 1.4 |
| 3 | C2-C3-C4-C5 54°; C3-C4-C5-C6 50°; C4-C5-C6-C7 62°; C5-C6-C7-O8 2°; C4-C5-C9-O10 -152° | 2.4 |
| 4 | C2-C3-C4-C5 -60°; C3-C4-C5-C6 -50°; C4-C5-C6-C7 -161°; C5-C6-C7-O8 18°; C4-C5-C9-O10 -130° | 5.6 |
| 5 | C2-C3-C4-C5 54°; C3-C4-C5-C6 64°; C4-C5-C6-C7 -159°; C5-C6-C7-O8 -9°; C4-C5-C9-O10 -16°; hydrogen bond O11-H···O8 1.84 Å | 7.8 |

C#CCC[C@@H](CC=O)N(C)C

| conformer | shape | ΔE (kJ/mol) |
| --- | --- | --- |
| 1 | C2-C3-C4-C5 57°; C3-C4-C5-C6 63°; C4-C5-C6-C7 172°; C5-C6-C7-O8 -130°; C4-C5-N9-C10 69° | 0.0 |
| 2 | C2-C3-C4-C5 -180°; C3-C4-C5-C6 175°; C4-C5-C6-C7 -76°; C5-C6-C7-O8 -5°; C4-C5-N9-C10 -72° | 1.4 |
| 3 | C2-C3-C4-C5 -61°; C3-C4-C5-C6 177°; C4-C5-C6-C7 -75°; C5-C6-C7-O8 -4°; C4-C5-N9-C10 -75° | 2.1 |
| 4 | C2-C3-C4-C5 -176°; C3-C4-C5-C6 180°; C4-C5-C6-C7 -169°; C5-C6-C7-O8 -129°; C4-C5-N9-C10 -73° | 6.0 |
| 5 | C2-C3-C4-C5 177°; C3-C4-C5-C6 65°; C4-C5-C6-C7 -93°; C5-C6-C7-O8 -4°; C4-C5-N9-C10 72° | 7.6 |